Heats of reaction (computed, gas phase, 298.15 K, ±0.6 kcal/mol)

reaction: type, ΔH (kcal/mol)
COC + COCOC(C)=O ⇌ COCOC(=O)COC + C: reverse of the exchange of groups with methane, -1.9
COCOC(=O)COCCl + Cl ⇌ COCOC(=O)COC + ClCl: reverse of the chlorination of a saturated carbon, 32.8